Geometry (computed, isolated molecules, Å, at the energy minimum):

40
C15H20N2O3
O -0.34 0.92 0.09
C 0.62 1.26 0.93
C -0.09 -0.06 -0.98
C 1.01 0.46 -1.92
C -2.61 -0.47 -0.84
H -2.30 -2.59 -1.01
H 1.04 -1.32 0.32
H 2.10 -3.46 -2.40
N -1.64 3.16 3.09
H 3.07 0.38 -2.47
H 1.25 4.09 4.54
C 0.48 -2.52 -1.35
H 2.58 -2.63 -0.91
O 1.78 0.91 0.88
C 1.08 2.77 2.85
H -3.52 -0.48 -1.44
C 0.16 -1.42 -0.33
H -3.16 -2.11 0.44
H -1.24 4.38 4.67
O 2.34 -1.48 -2.61
C 1.94 -2.57 -1.80
H -0.83 -2.79 0.99
C 0.14 2.18 2.01
H -0.15 -2.44 -2.24
H 2.74 -0.37 -0.90
H 2.13 2.56 2.71
H -1.59 0.97 -2.10
H 0.64 0.40 -2.95
C -2.35 -1.83 -0.22
N -1.18 2.37 2.13
H -2.75 0.27 -0.05
H -1.13 -1.11 1.38
H -1.35 -0.70 -2.58
C -1.44 -0.04 -1.72
C -0.78 3.75 3.92
C 2.36 -0.24 -1.92
C -1.03 -1.82 0.55
H 1.16 1.52 -1.71
C 0.60 3.59 3.84
H 0.26 -3.48 -0.90

Structure: O=C(O[C@]12CCCC[C@H]1CCOCC2)c1cccnn1

22
C7H12O2S
H -0.43 -2.06 1.46
S 0.49 1.92 -2.39
H -0.77 2.71 -0.04
O 0.50 -1.35 -0.25
C 0.70 1.42 -0.86
H 0.85 -3.11 0.78
O -1.49 0.27 1.60
H 2.36 -1.22 0.64
C 1.87 0.57 -0.45
C 1.48 -0.60 0.43
C -1.35 0.74 0.50
C 0.03 -2.43 0.54
H 0.26 1.94 1.18
H -3.07 -0.23 -0.29
C -2.24 0.37 -0.66
H -2.60 1.26 -1.16
H 2.56 1.20 0.11
H 2.39 0.22 -1.34
C -0.26 1.79 0.24
H 1.09 -0.26 1.40
H -1.65 -0.20 -1.38
H -0.71 -2.95 -0.05

Structure: COCCC(=S)CC(C)=O

15
C5H9Br
C -0.73 -0.54 -0.54
H 2.75 0.50 0.85
H -0.03 -1.32 -0.86
H 0.25 -0.78 2.09
C 2.16 -0.09 1.54
H -2.13 0.83 -1.44
H -1.45 -1.02 0.12
H 2.67 -0.59 2.34
H -0.69 0.54 -2.41
H 0.76 1.02 -0.36
H -1.95 -0.69 -2.31
C 0.84 -0.19 1.39
Br -1.11 1.80 1.06
C 0.09 0.45 0.28
C -1.42 0.07 -1.75

Structure: C=C[C@H](Br)CC